Computed enthalpies of homolysis (gas phase, 298.15 K, machine-learned potential, ±2 kJ/mol):

C#Cc1cncc(S)c1:

bond: radicals formed | enthalpy of homolysis (kJ/mol)
C-C: [C]#C + Sc1c[c]cnc1 | 583.8
C-S: C#Cc1c[c]cnc1 + sulfanyl radical, [SH] | 367.1
C-H: [C]#Cc1cncc(S)c1 + hydrogen atom, [H] | 551.5
C-H: C#Cc1[c]ncc(S)c1 + hydrogen atom, [H] | 456.2
C-H: C#Cc1cn[c]c(S)c1 + hydrogen atom, [H] | 449.6
S-H: C#Cc1cncc([S])c1 + hydrogen atom, [H] | 339.7
C-H: C#Cc1[c]c(S)cnc1 + hydrogen atom, [H] | 476.0

C=CCCC(=O)C=CF:

C-C: vinyl radical, [CH]=C + [CH2]CC(=O)C=CF | 419.0
C-C: allyl radical, [CH2]C=C + [CH2]C(=O)C=CF | 289.2
C-C: [CH2]CC=C + O=[C]C=CF | 351.0
C-C: C=CCC[C]=O + [CH]=CF | 415.0
C-F: [CH]=CC(=O)CCC=C + fluorine atom, [F] | 517.7
C-H: [CH]=CCCC(=O)C=CF + hydrogen atom, [H] | 462.9
C-H: C=[C]CCC(=O)C=CF + hydrogen atom, [H] | 451.4
C-H: C=C[CH]CC(=O)C=CF + hydrogen atom, [H] | 357.3
C-H: C=CC[CH]C(=O)C=CF + hydrogen atom, [H] | 382.7
C-H: C=CCCC(=O)[C]=CF + hydrogen atom, [H] | 476.7
C-H: C=CCCC(=O)C=[C]F + hydrogen atom, [H] | 471.2

C=CC1CC=CCC1:

C-C: vinyl radical, [CH]=C + [CH]1CC=CCC1 | 417.2
C-H: [CH]=CC1CC=CCC1 + hydrogen atom, [H] | 464.7
C-H: C=[C]C1CC=CCC1 + hydrogen atom, [H] | 451.4
C-H: C=C[C]1CC=CCC1 + hydrogen atom, [H] | 349.5
C-H: C=CC1[CH]C=CCC1 + hydrogen atom, [H] | 353.5
C-H: C=CC1C[C]=CCC1 + hydrogen atom, [H] | 457.0
C-H: C=CC1CC=[C]CC1 + hydrogen atom, [H] | 458.3
C-H: C=CC1C[CH]C=CC1 + hydrogen atom, [H] | 350.8
C-H: C=CC1[CH]CC=CC1 + hydrogen atom, [H] | 415.2

Cn1cncn1:

C-N: methyl radical, [CH3] + C1=NC=N[N]1 | 399.9
C-H: [CH2]n1cncn1 + hydrogen atom, [H] | 399.6
C-H: Cn1[c]ncn1 + hydrogen atom, [H] | 495.4
C-H: Cn1cn[c]n1 + hydrogen atom, [H] | 495.9

CC(C)(CBr)C(N)=O:

C-C: methyl radical, [CH3] + C[C](CBr)C(N)=O | 335.7
C-C: C[C](C)C(N)=O + [CH2]Br | 339.7
C-Br: [CH2]C(C)(C)C(N)=O + bromine atom, [Br] | 297.0
C-C: C[C](C)CBr + N[C]=O | 331.0
C-N: CC(C)([C]=O)CBr + amino radical, [NH2] | 411.3
C-H: [CH2]C(C)(CBr)C(N)=O + hydrogen atom, [H] | 427.0
C-H: CC(C)([CH]Br)C(N)=O + hydrogen atom, [H] | 416.8
N-H: CC(C)(CBr)C([NH])=O + hydrogen atom, [H] | 466.0

ON=Cc1nccnn1:

N-O: hydroxyl radical, [OH] + [N]=Cc1nccnn1 | 266.6
C-C: [CH]=NO + [c]1nccnn1 | 453.4
O-H: [O]N=Cc1nccnn1 + hydrogen atom, [H] | 344.5
C-H: ON=[C]c1nccnn1 + hydrogen atom, [H] | 444.6
C-H: ON=Cc1n[c]cnn1 + hydrogen atom, [H] | 440.3
C-H: ON=Cc1nc[c]nn1 + hydrogen atom, [H] | 459.3

C1CC2CSCNC2O1:

C-H: [CH]1CC2CSCNC2O1 + hydrogen atom, [H] | 388.7
C-H: [CH]1COC2NCSCC12 + hydrogen atom, [H] | 408.5
C-H: C1C[C]2CSCNC2O1 + hydrogen atom, [H] | 402.6
C-H: [CH]1SCNC2OCCC12 + hydrogen atom, [H] | 380.7
C-H: [CH]1NC2OCCC2CS1 + hydrogen atom, [H] | 376.4
N-H: C1CC2CSC[N]C2O1 + hydrogen atom, [H] | 393.8
C-H: C1CC2CSCN[C]2O1 + hydrogen atom, [H] | 386.0